Bond dissociation enthalpy by substituent, computed (isolated molecules, 298.15 K, ±0.5 kcal/mol)

substituent: molecule; product; bond dissociation enthalpy (kcal/mol)
ethynyl: C#CCCCC; C#C[CH]CCC + [H]; 89.4
formyl: CCCCC=O; CCC[CH]C=O + [H]; 90.5
acetyl: CCCCC(C)=O; CCC[CH]C(C)=O + [H]; 91.8
dimethylamino: CCCCN(C)C; CCC[CH]N(C)C + [H]; 92.0
methylthio: CCCCSC; CCC[CH]SC + [H]; 92.6
cyano: CCCCC#N; CCC[CH]C#N + [H]; 93.2
acetamido: CCCCNC(C)=O; CCC[CH]NC(C)=O + [H]; 93.4
mercapto: CCCCS; CCC[CH]S + [H]; 93.8
carboxy: CCCCC(=O)O; CCC[CH]C(=O)O + [H]; 94.0
methoxycarbonyl: CCCCC(=O)OC; CCC[CH]C(=O)OC + [H]; 94.0
carbamoyl: CCCCC(N)=O; CCC[CH]C(N)=O + [H]; 94.2
methoxy: CCCCOC; CCC[CH]OC + [H]; 95.1
nitro: CCCC[N+](=O)[O-]; CCC[CH][N+](=O)[O-] + [H]; 96.5
chloro: CCCCCl; CCC[CH]Cl + [H]; 97.5
bromo: CCCCBr; CCC[CH]Br + [H]; 98.7
isopropyl: CCCCC(C)C; CCC[CH]C(C)C + [H]; 99.0
tert-butyl: CCCCC(C)(C)C; CCC[CH]C(C)(C)C + [H]; 99.3
methylsulfonyl: CCCCS(C)(=O)=O; CCC[CH]S(C)(=O)=O + [H]; 100.1
H: CCCC; [CH2]CCC + [H]; 101.3
trifluoromethyl: CCCCC(F)(F)F; CCC[CH]C(F)(F)F + [H]; 102.0

methylsulfonyl: CC(CC(=O)O)CS(C)(=O)=O; [CH3] + CS(=O)(=O)C[CH]CC(=O)O; 86.5
tert-butyl: CC(CC(=O)O)CC(C)(C)C; [CH3] + CC(C)(C)C[CH]CC(=O)O; 86.5
hydroxymethyl: CC(CCO)CC(=O)O; [CH3] + O=C(O)C[CH]CCO; 86.7
bromo: CC(CBr)CC(=O)O; [CH3] + O=C(O)C[CH]CBr; 87.1
aminomethyl: CC(CCN)CC(=O)O; [CH3] + NCC[CH]CC(=O)O; 87.5
isopropyl: CC(C)CC(C)CC(=O)O; CC(C)C[CH]CC(=O)O + [CH3]; 88.1
acetamido: CC(=O)NCC(C)CC(=O)O; CC(=O)NC[CH]CC(=O)O + [CH3]; 88.2
amino: CC(CN)CC(=O)O; [CH3] + NC[CH]CC(=O)O; 88.4
ethyl: CCCC(C)CC(=O)O; CCC[CH]CC(=O)O + [CH3]; 88.4
methyl: CCC(C)CC(=O)O; CC[CH]CC(=O)O + [CH3]; 88.4
mercapto: CC(CS)CC(=O)O; [CH3] + O=C(O)C[CH]CS; 88.6
H: CC(C)CC(=O)O; [CH3] + C[CH]CC(=O)O; 88.7
carbamoyl: CC(CC(N)=O)CC(=O)O; [CH3] + NC(=O)C[CH]CC(=O)O; 88.8
trifluoromethyl: CC(CC(=O)O)CC(F)(F)F; [CH3] + O=C(O)C[CH]CC(F)(F)F; 88.8
formyl: CC(CC=O)CC(=O)O; [CH3] + O=CC[CH]CC(=O)O; 89.0
cyclopropyl: CC(CC(=O)O)CC1CC1; [CH3] + O=C(O)C[CH]CC1CC1; 89.3
methoxycarbonyl: COC(=O)CC(C)CC(=O)O; COC(=O)C[CH]CC(=O)O + [CH3]; 89.6
acetoxy: CC(=O)OCC(C)CC(=O)O; CC(=O)OC[CH]CC(=O)O + [CH3]; 90.1
ethynyl: C#CCC(C)CC(=O)O; C#CC[CH]CC(=O)O + [CH3]; 90.7
cyano: CC(CC#N)CC(=O)O; [CH3] + N#CC[CH]CC(=O)O; 91.1

acetyl: CC(=O)C(N)C(=O)NCS(C)(=O)=O; CC(=O)C(N)C(=O)N[CH]S(C)(=O)=O + [H]; 93.3
carbamoyl: CS(=O)(=O)CNC(=O)C(N)C(N)=O; CS(=O)(=O)[CH]NC(=O)C(N)C(N)=O + [H]; 93.4
formyl: CS(=O)(=O)CNC(=O)C(N)C=O; CS(=O)(=O)[CH]NC(=O)C(N)C=O + [H]; 93.4
methyl: CC(N)C(=O)NCS(C)(=O)=O; CC(N)C(=O)N[CH]S(C)(=O)=O + [H]; 93.5
cyclopropyl: CS(=O)(=O)CNC(=O)C(N)C1CC1; CS(=O)(=O)[CH]NC(=O)C(N)C1CC1 + [H]; 93.7
methylthio: CSC(N)C(=O)NCS(C)(=O)=O; CSC(N)C(=O)N[CH]S(C)(=O)=O + [H]; 93.8
mercapto: CS(=O)(=O)CNC(=O)C(N)S; CS(=O)(=O)[CH]NC(=O)C(N)S + [H]; 93.9
ethynyl: C#CC(N)C(=O)NCS(C)(=O)=O; C#CC(N)C(=O)N[CH]S(C)(=O)=O + [H]; 94.0
fluoro: CS(=O)(=O)CNC(=O)C(N)F; CS(=O)(=O)[CH]NC(=O)C(N)F + [H]; 94.0
methoxycarbonyl: COC(=O)C(N)C(=O)NCS(C)(=O)=O; COC(=O)C(N)C(=O)N[CH]S(C)(=O)=O + [H]; 94.1
carboxy: CS(=O)(=O)CNC(=O)C(N)C(=O)O; CS(=O)(=O)[CH]NC(=O)C(N)C(=O)O + [H]; 94.3
benzyl: CS(=O)(=O)CNC(=O)C(N)Cc1ccccc1; CS(=O)(=O)[CH]NC(=O)C(N)Cc1ccccc1 + [H]; 94.3
methoxy: COC(N)C(=O)NCS(C)(=O)=O; COC(N)C(=O)N[CH]S(C)(=O)=O + [H]; 94.4
hydroxymethyl: CS(=O)(=O)CNC(=O)C(N)CO; CS(=O)(=O)[CH]NC(=O)C(N)CO + [H]; 94.4
bromo: CS(=O)(=O)CNC(=O)C(N)Br; CS(=O)(=O)[CH]NC(=O)C(N)Br + [H]; 94.5
dimethylamino: CN(C)C(N)C(=O)NCS(C)(=O)=O; CN(C)C(N)C(=O)N[CH]S(C)(=O)=O + [H]; 94.6
nitro: CS(=O)(=O)CNC(=O)C(N)[N+](=O)[O-]; CS(=O)(=O)[CH]NC(=O)C(N)[N+](=O)[O-] + [H]; 95.0
acetoxy: CC(=O)OC(N)C(=O)NCS(C)(=O)=O; CC(=O)OC(N)C(=O)N[CH]S(C)(=O)=O + [H]; 95.1
methylsulfonyl: CS(=O)(=O)CNC(=O)C(N)S(C)(=O)=O; CS(=O)(=O)[CH]NC(=O)C(N)S(C)(=O)=O + [H]; 95.2
cyano: CS(=O)(=O)CNC(=O)C(N)C#N; CS(=O)(=O)[CH]NC(=O)C(N)C#N + [H]; 95.5